**Geometry (calculated, isolated molecules, Å, at the energy minimum)**

Cc1nn[nH]c1/C=C\[C@@H]1CCCC[C@@H]2CC[C@@H]21, C14H21N3:

38
Cc1nn[nH]c1/C=C\[C@@H]1CCCC[C@@H]2CC[C@@H]21 C14H21N3
C 1.293 2.369 -2.118
C 2.260 1.633 0.122
C -0.719 -1.756 -0.101
H 1.640 2.572 -3.133
C -0.258 0.727 0.206
H 3.345 1.861 -1.692
H -1.043 2.589 -0.519
H 0.514 2.383 1.268
H -1.585 -4.651 0.351
N -3.942 -2.561 1.411
H -3.076 -5.017 1.227
C -2.222 -4.346 1.181
H -1.015 0.648 0.994
H 2.262 0.496 -1.716
H -0.685 2.251 -2.927
H 1.190 3.341 -1.627
N -2.963 -0.858 0.605
N -4.101 -1.292 1.156
H -2.904 0.093 0.290
H -1.651 -4.461 2.101
H 3.871 0.719 1.415
H 1.014 -0.831 -0.726
H -1.851 1.178 -1.178
H 2.928 -0.432 0.460
H -0.327 -2.706 -0.443
C -2.045 -1.852 0.483
C -0.073 1.692 -2.216
C 2.889 0.520 0.990
C 0.058 -0.670 -0.245
C 2.347 1.536 -1.390
H 0.057 0.695 -2.645
C -2.701 -2.948 1.010
C 1.677 0.607 1.944
H 2.665 2.602 0.422
H 1.893 1.179 2.844
H 1.214 -0.336 2.229
C 0.912 1.442 0.884
C -0.869 1.585 -0.917

Rotational constants (GHz): 0.915, 0.257, 0.232

CCO[C@@H]1NCCC[C@@H]2CC[C@@H]21, C10H19NO:

31
CCO[C@@H]1NCCC[C@@H]2CC[C@@H]21 C10H19NO
H -0.834 -2.780 -0.681
C 0.318 -0.991 -2.347
H 0.139 2.627 0.854
H 2.466 3.490 0.690
H -0.063 -1.552 -3.199
C 1.047 -1.888 -1.323
H 1.851 -1.350 -0.824
N -1.767 0.825 0.333
H -2.243 -1.666 1.295
H -1.008 1.391 -1.479
H -1.808 -0.862 -1.653
C -1.459 0.302 1.662
C -0.092 -1.768 1.051
C -1.346 -1.216 1.728
H 0.146 -2.751 1.464
O 0.572 0.934 -0.253
H 0.865 -0.122 -2.707
H -2.027 1.798 0.412
H 1.417 -2.849 -1.675
H 2.904 2.125 -0.347
H 0.579 2.908 -0.837
H -0.531 0.727 2.066
H 2.454 1.844 1.337
C -0.232 -1.897 -0.454
H -2.274 0.623 2.310
H -1.330 -1.488 2.785
C -0.756 0.670 -0.690
H 0.751 -1.113 1.283
C 0.802 2.296 0.046
C -0.788 -0.715 -1.300
C 2.246 2.449 0.456

Rotational constants (GHz): 1.108, 0.874, 0.663

CCO[C@@H]1NCCC[C@H]2CC[C@H]21, C10H19NO:

31
CCO[C@@H]1NCCC[C@H]2CC[C@H]21 C10H19NO
H 1.055 0.603 2.188
H -0.124 -1.673 1.697
H -0.595 0.478 0.760
C -0.209 -0.785 -0.933
C 1.789 0.299 1.424
H -2.311 3.319 -1.770
C -0.026 0.511 -0.188
H -0.760 -3.360 -1.656
C -1.583 -1.483 -0.864
H 1.344 -2.390 -0.880
C -0.924 2.696 -0.259
H -1.690 2.429 0.477
C -1.450 3.718 -1.236
H 2.279 -1.447 2.533
C 0.450 -2.063 -0.350
N 1.387 0.745 0.096
H -0.066 3.101 0.291
H 0.906 -3.067 1.468
H 2.807 -1.496 0.856
C 1.981 -1.209 1.509
H -0.684 3.976 -1.964
H 0.113 -0.623 -1.962
H -1.223 -3.523 0.047
O -0.550 1.541 -0.989
H -2.246 -1.367 -1.718
C -0.847 -2.833 -0.708
H 1.573 1.733 -0.009
H 2.733 0.788 1.668
H -2.126 -1.206 0.040
C 0.748 -2.035 1.142
H -1.753 4.623 -0.711

Rotational constants (GHz): 1.391, 0.660, 0.483

NC(=O)C(=O)C1CC1, C5H7NO2:

15
NC(=O)C(=O)C1CC1 C5H7NO2
O 1.007 2.021 1.061
C -0.361 0.406 -0.093
H -1.026 -2.124 0.352
C 0.051 -2.049 0.390
C -0.016 1.808 0.439
H -0.837 3.671 0.424
H 0.550 -2.663 1.122
O -1.396 0.239 -0.709
H 1.747 -2.119 -1.032
C 0.754 -1.730 -0.875
C 0.614 -0.655 0.187
H -1.762 2.427 -0.389
H 0.147 -1.591 -1.757
N -0.957 2.719 0.134
H 1.486 -0.360 0.746

Rotational constants (GHz): 4.403, 1.415, 1.167

N#Cc1c[nH]c(C(F)(F)F)n1, C5H2F3N3:

13
N#Cc1c[nH]c(C(F)(F)F)n1 C5H2F3N3
C -1.086 -0.983 -0.339
N 0.267 -1.068 -0.105
F 2.861 0.346 -0.543
C -1.522 0.315 -0.229
F 2.028 1.932 0.662
N -2.558 -3.026 -0.908
C 0.629 0.162 0.140
F 2.496 0.019 1.547
C 2.024 0.604 0.454
C -1.882 -2.123 -0.652
N -0.409 1.038 0.079
H -2.495 0.755 -0.342
H -0.354 2.029 0.235

Rotational constants (GHz): 2.870, 0.625, 0.563

Cc1ccc(C[C@@H](Br)CC#N)cc1, C11H12BrN:

25
Cc1ccc(C[C@@H](Br)CC#N)cc1 C11H12BrN
H 1.311 0.442 1.679
H -0.388 -3.295 -3.122
C -0.031 0.835 3.215
H -1.547 -0.759 1.171
C 0.139 0.591 -1.427
Br -0.060 3.972 2.183
C 0.387 -3.079 -2.386
C 0.357 2.309 1.250
C -0.589 0.544 -0.238
H 1.332 -2.987 -2.918
C 0.949 1.308 2.238
N -0.824 0.445 3.960
H 0.452 1.549 -1.826
H -0.980 -2.822 -0.046
C 0.066 -1.822 -1.628
H 1.028 -0.515 -3.031
H -1.232 2.591 -0.144
H 1.130 2.581 0.536
C -0.887 1.806 0.528
H -1.675 1.630 1.261
C -0.662 -1.866 -0.441
H 0.453 -3.934 -1.716
C 0.463 -0.574 -2.110
H 1.792 1.752 2.764
C -0.986 -0.701 0.247

Rotational constants (GHz): 1.334, 0.272, 0.240